**Bond dissociation enthalpy by substituent, computed (gas phase, 298.15 K, ±0.02 eV)**

| substituent | molecule | product | bond dissociation enthalpy (eV) |
| --- | --- | --- | --- |
| cyclopropyl | SCOc1cccc(C2CC2)c1 | [O]CS + [c]1cccc(C2CC2)c1 | 4.316 |
| H | SCOc1ccccc1 | [O]CS + [c]1ccccc1 | 4.345 |
| methyl | Cc1cccc(OCS)c1 | Cc1c[c]ccc1 + [O]CS | 4.346 |
| mercapto | SCOc1cccc(S)c1 | [O]CS + Sc1c[c]ccc1 | 4.349 |
| dimethylamino | CN(C)c1cccc(OCS)c1 | CN(C)c1c[c]ccc1 + [O]CS | 4.350 |
| methoxy | COc1cccc(OCS)c1 | COc1c[c]ccc1 + [O]CS | 4.351 |
| ethyl | CCc1cccc(OCS)c1 | CCc1c[c]ccc1 + [O]CS | 4.351 |
| bromo | SCOc1cccc(Br)c1 | [O]CS + Brc1c[c]ccc1 | 4.351 |
| amino | Nc1cccc(OCS)c1 | Nc1c[c]ccc1 + [O]CS | 4.352 |
| methylthio | CSc1cccc(OCS)c1 | CSc1c[c]ccc1 + [O]CS | 4.352 |
| chloro | SCOc1cccc(Cl)c1 | [O]CS + Clc1c[c]ccc1 | 4.352 |
| hydroxy | Oc1cccc(OCS)c1 | Oc1c[c]ccc1 + [O]CS | 4.354 |
| tert-butyl | CC(C)(C)c1cccc(OCS)c1 | CC(C)(C)c1c[c]ccc1 + [O]CS | 4.355 |
| fluoro | Fc1cccc(OCS)c1 | Fc1c[c]ccc1 + [O]CS | 4.356 |
| isopropyl | CC(C)c1cccc(OCS)c1 | CC(C)c1c[c]ccc1 + [O]CS | 4.356 |
| ethynyl | C#Cc1cccc(OCS)c1 | C#Cc1c[c]ccc1 + [O]CS | 4.356 |
| aminomethyl | NCc1cccc(OCS)c1 | NCc1c[c]ccc1 + [O]CS | 4.357 |
| vinyl | C=Cc1cccc(OCS)c1 | C=Cc1c[c]ccc1 + [O]CS | 4.358 |
| hydroxymethyl | OCc1cccc(OCS)c1 | OCc1c[c]ccc1 + [O]CS | 4.362 |
| phenyl | SCOc1cccc(-c2ccccc2)c1 | [O]CS + [c]1cccc(-c2ccccc2)c1 | 4.367 |
| acetoxy | CC(=O)Oc1cccc(OCS)c1 | CC(=O)Oc1c[c]ccc1 + [O]CS | 4.372 |
| trifluoromethyl | FC(F)(F)c1cccc(OCS)c1 | FC(F)(F)c1c[c]ccc1 + [O]CS | 4.376 |
| cyano | N#Cc1cccc(OCS)c1 | N#Cc1c[c]ccc1 + [O]CS | 4.376 |
| methoxycarbonyl | COC(=O)c1cccc(OCS)c1 | COC(=O)c1c[c]ccc1 + [O]CS | 4.377 |
| carboxy | O=C(O)c1cccc(OCS)c1 | O=C(O)c1c[c]ccc1 + [O]CS | 4.378 |
| formyl | O=Cc1cccc(OCS)c1 | O=Cc1c[c]ccc1 + [O]CS | 4.383 |
| acetyl | CC(=O)c1cccc(OCS)c1 | CC(=O)c1c[c]ccc1 + [O]CS | 4.383 |
| nitro | O=[N+]([O-])c1cccc(OCS)c1 | O=[N+]([O-])c1c[c]ccc1 + [O]CS | 4.389 |
| carbamoyl | NC(=O)c1cccc(OCS)c1 | NC(=O)c1c[c]ccc1 + [O]CS | 4.395 |
| methylsulfonyl | CS(=O)(=O)c1cccc(OCS)c1 | CS(=O)(=O)c1c[c]ccc1 + [O]CS | 4.404 |
| benzyl | SCOc1cccc(Cc2ccccc2)c1 | [O]CS + [c]1cccc(Cc2ccccc2)c1 | 4.406 |
| acetamido | CC(=O)Nc1cccc(OCS)c1 | CC(=O)Nc1c[c]ccc1 + [O]CS | 4.412 |

| substituent | molecule | product | bond dissociation enthalpy (eV) |
| --- | --- | --- | --- |
| propynyl | CC#CCOC(=O)OCC | CC#CCO[C]=O + CC[O] | 4.435 |
| H | CCOC(=O)OC | CC[O] + CO[C]=O | 4.452 |
| ethynyl | C#CCOC(=O)OCC | C#CCO[C]=O + CC[O] | 4.457 |
| methylsulfinyl | CCOC(=O)OCS(C)=O | CC[O] + CS(=O)CO[C]=O | 4.474 |
| acetyl | CCOC(=O)OCC(C)=O | CC[O] + CC(=O)CO[C]=O | 4.510 |
| methylsulfonyl | CCOC(=O)OCS(C)(=O)=O | CC[O] + CS(=O)(=O)CO[C]=O | 4.513 |